Calculated conformers (isolated molecules, atoms numbered as in the SMILES, hydrogens last, ±0.1 kcal/mol)

CO[C@H]1CCC[C@H](NC(=O)N[C@@H]2SCOC[C@@H]2F)CC[C@H]1/C=N/O

conformer,shape,ΔE (kcal/mol)
1,C1-O2-C3-C4 78°; C6-C7-N8-C9 157°; C7-N8-C9-O10 -5°; N8-C9-N11-C12 -169°; C9-N11-C12-S13 -157°; N11 on C12 equatorial; F18 on C17 axial,0.00
2,C1-O2-C3-C4 80°; C6-C7-N8-C9 -73°; C7-N8-C9-O10 7°; N8-C9-N11-C12 -172°; C9-N11-C12-S13 -82°; N11 on C12 axial; F18 on C17 equatorial,0.34
3,C1-O2-C3-C4 78°; C6-C7-N8-C9 158°; C7-N8-C9-O10 -13°; N8-C9-N11-C12 165°; C9-N11-C12-S13 -92°,1.32
4,C1-O2-C3-C4 79°; C6-C7-N8-C9 161°; C7-N8-C9-O10 -12°; N8-C9-N11-C12 169°; C9-N11-C12-S13 -87°; N11 on C12 axial; F18 on C17 equatorial,2.06
5,C1-O2-C3-C4 83°; C6-C7-N8-C9 155°; C7-N8-C9-O10 6°; N8-C9-N11-C12 -32°; C9-N11-C12-S13 -136°; N11 on C12 axial; F18 on C17 equatorial,2.82

CC(=O)Nn1cccc1

conformer,shape,ΔE (kcal/mol)
1,C1-C2-N4-N5 -1°; C2-N4-N5-C6 -88°,0.00
2,C1-C2-N4-N5 175°; C2-N4-N5-C6 96°,1.81

CC(=O)NCNC(=O)[C@H](CC1CC1)C(F)(F)F

conformer,shape,ΔE (kcal/mol)
1,C1-C2-N4-C5 173°; C2-N4-C5-N6 -66°; N4-C5-N6-C7 -67°; C5-N6-C7-O8 -10°; N6-C7-C9-C10 -109°,0.00
2,C1-C2-N4-C5 -171°; C2-N4-C5-N6 66°; N4-C5-N6-C7 68°; C5-N6-C7-O8 13°; N6-C7-C9-C10 -134°,1.99
3,C1-C2-N4-C5 175°; C2-N4-C5-N6 -66°; N4-C5-N6-C7 -69°; C5-N6-C7-O8 -9°; N6-C7-C9-C10 -116°,2.48
4,C1-C2-N4-C5 177°; C2-N4-C5-N6 -68°; N4-C5-N6-C7 -74°; C5-N6-C7-O8 -5°; N6-C7-C9-C10 -87°,2.50
5,C1-C2-N4-C5 176°; C2-N4-C5-N6 -67°; N4-C5-N6-C7 -73°; C5-N6-C7-O8 -8°; N6-C7-C9-C10 -124°,2.83

CS[C@H]1CCN(N)C(=O)C1

conformer,shape,ΔE (kcal/mol)
1,C1-S2-C3-C4 174°; C5-N6-N7-H19 109°,0.00
2,C1-S2-C3-C4 72°; C5-N6-N7-H19 -137°,0.10
3,C1-S2-C3-C4 -59°; C5-N6-N7-H19 110°,0.67
4,C1-S2-C3-C4 166°; C5-N6-N7-H19 128°,3.06
5,C1-S2-C3-C4 62°; C5-N6-N7-H19 127°,3.78

C#C[C@]1(O)C[C@]1(CS(N)(=O)=O)[C@H](S)C[C@]1(NC(C)=O)N[C@H]1C#N

conformer,shape,ΔE (kcal/mol)
1,C2-C3-O4-H25 -67°; C5-C6-C7-S8 -72°; C6-C7-S8-N9 -160°; C7-S8-N9-H30 -153°; C5-C6-C12-S13 -17°; hydrogen bond N9-H···O19 2.20 Å,0.00
2,C2-C3-O4-H25 -68°; C5-C6-C7-S8 -48°; C6-C7-S8-N9 178°; C7-S8-N9-H30 -112°; C5-C6-C12-S13 -150°; hydrogen bond N16-H···O10 2.01 Å; hydrogen bond N20-H···O19 1.91 Å,1.05
3,C2-C3-O4-H25 -70°; C5-C6-C7-S8 -58°; C6-C7-S8-N9 -51°; C7-S8-N9-H30 117°; C5-C6-C12-S13 -11°,4.91
4,C2-C3-O4-H25 -64°; C5-C6-C7-S8 -76°; C6-C7-S8-N9 -180°; C7-S8-N9-H30 -69°; C5-C6-C12-S13 -32°,5.04
5,C2-C3-O4-H25 -64°; C5-C6-C7-S8 158°; C6-C7-S8-N9 -45°; C7-S8-N9-H30 71°; C5-C6-C12-S13 -140°,5.34

C#C[C@]1(O)C[C@]1(CS(N)(=O)=O)[C@H](S)C[C@]1(NC(C)=O)N[C@@H]1C#N

conformer,shape,ΔE (kcal/mol)
1,C2-C3-O4-H25 -65°; C5-C6-C7-S8 -71°; C6-C7-S8-N9 -159°; C7-S8-N9-H30 -153°; C5-C6-C12-S13 -16°; hydrogen bond N9-H···O19 2.21 Å,0.00
2,C2-C3-O4-H25 76°; C5-C6-C7-S8 150°; C6-C7-S8-N9 -168°; C7-S8-N9-H30 -121°; C5-C6-C12-S13 7°; hydrogen bond O4-H···O10 2.16 Å,3.93
3,C2-C3-O4-H25 -69°; C5-C6-C7-S8 -67°; C6-C7-S8-N9 -167°; C7-S8-N9-H30 85°; C5-C6-C12-S13 -13°,3.97
4,C2-C3-O4-H25 -77°; C5-C6-C7-S8 -38°; C6-C7-S8-N9 -167°; C7-S8-N9-H30 -68°; C5-C6-C12-S13 -147°; hydrogen bond N20-H···O19 2.08 Å,5.54
5,C2-C3-O4-H25 -66°; C5-C6-C7-S8 -83°; C6-C7-S8-N9 39°; C7-S8-N9-H30 117°; C5-C6-C12-S13 -159°,5.86